Conformers, calculated (isolated molecules, atoms numbered as in the SMILES, hydrogens last, ±0.4 kJ/mol)

CCc1nnnn1[C@@H](O)S(N)(=O)=O

conformer	shape	ΔE (kJ/mol)
1	C1-C2-C3-N4 -96°; N6-N7-C8-O9 -64°; N7-C8-O9-H20 176°; N7-C8-S10-N11 -61°; C8-S10-N11-H21 60°	0.0
2	C1-C2-C3-N4 100°; N6-N7-C8-O9 -41°; N7-C8-O9-H20 52°; N7-C8-S10-N11 -73°; C8-S10-N11-H21 -122°	1.2
3	C1-C2-C3-N4 -54°; N6-N7-C8-O9 -35°; N7-C8-O9-H20 46°; N7-C8-S10-N11 -73°; C8-S10-N11-H21 -117°	1.5
4	C1-C2-C3-N4 -59°; N6-N7-C8-O9 -31°; N7-C8-O9-H20 44°; N7-C8-S10-N11 173°; C8-S10-N11-H21 -125°	4.3
5	C1-C2-C3-N4 -85°; N6-N7-C8-O9 140°; N7-C8-O9-H20 170°; N7-C8-S10-N11 72°; C8-S10-N11-H21 110°	5.9

C=C[C@@H](CC(C)=O)C[C@H](Cl)C=C

conformer	shape	ΔE (kJ/mol)
1	C1-C2-C3-C4 118°; C2-C3-C4-C5 -167°; C3-C4-C5-C6 -170°; C2-C3-C8-C9 62°; C3-C8-C9-Cl10 -166°	0.0
2	C1-C2-C3-C4 109°; C2-C3-C4-C5 -67°; C3-C4-C5-C6 130°; C2-C3-C8-C9 62°; C3-C8-C9-Cl10 -175°	0.5
3	C1-C2-C3-C4 112°; C2-C3-C4-C5 61°; C3-C4-C5-C6 -177°; C2-C3-C8-C9 63°; C3-C8-C9-Cl10 -175°	2.7
4	C1-C2-C3-C4 115°; C2-C3-C4-C5 65°; C3-C4-C5-C6 -169°; C2-C3-C8-C9 -170°; C3-C8-C9-Cl10 -57°	4.7
5	C1-C2-C3-C4 122°; C2-C3-C4-C5 -157°; C3-C4-C5-C6 68°; C2-C3-C8-C9 180°; C3-C8-C9-Cl10 -59°	5.3

COc1ccc(COCc2cccs2)cc1

conformer	shape	ΔE (kJ/mol)
1	C1-O2-C3-C4 -180°; C5-C6-C7-O8 -56°; C6-C7-O8-C9 -61°; C7-O8-C9-C10 -61°; O8-C9-C10-C11 120°	0.0
2	C1-O2-C3-C4 -1°; C5-C6-C7-O8 54°; C6-C7-O8-C9 61°; C7-O8-C9-C10 61°; O8-C9-C10-C11 -118°	0.6
3	C1-O2-C3-C4 1°; C5-C6-C7-O8 110°; C6-C7-O8-C9 175°; C7-O8-C9-C10 -68°; O8-C9-C10-C11 128°	5.7
4	C1-O2-C3-C4 -1°; C5-C6-C7-O8 -134°; C6-C7-O8-C9 -175°; C7-O8-C9-C10 -66°; O8-C9-C10-C11 123°	6.8
5	C1-O2-C3-C4 1°; C5-C6-C7-O8 40°; C6-C7-O8-C9 -173°; C7-O8-C9-C10 -64°; O8-C9-C10-C11 122°	7.3

CP(C)[C@@H]1C=C([Si](C)(C)C)C1

conformer	shape	ΔE (kJ/mol)
1	C1-P2-C4-C5 -79°; C5-C6-Si7-C8 120°	0.0
2	C1-P2-C4-C5 57°; C5-C6-Si7-C8 -4°	0.4

NC/C=C/C=C/Cl

conformer	shape	ΔE (kJ/mol)
1	H8-N1-C2-C3 175°; N1-C2-C3-C4 124°; C3-C4-C5-C6 180°	0.0
2	H8-N1-C2-C3 59°; N1-C2-C3-C4 -1°; C3-C4-C5-C6 180°	0.3
3	H8-N1-C2-C3 -69°; N1-C2-C3-C4 -6°; C3-C4-C5-C6 -180°	0.4
4	H8-N1-C2-C3 -53°; N1-C2-C3-C4 116°; C3-C4-C5-C6 180°	0.4
5	H8-N1-C2-C3 177°; N1-C2-C3-C4 121°; C3-C4-C5-C6 -180°	6.7

NC/C=C\C=C\Cl

conformer	shape	ΔE (kJ/mol)
1	H8-N1-C2-C3 -67°; N1-C2-C3-C4 123°; C3-C4-C5-C6 180°	0.0
2	H8-N1-C2-C3 -55°; N1-C2-C3-C4 112°; C3-C4-C5-C6 -180°	0.4
3	H8-N1-C2-C3 61°; N1-C2-C3-C4 126°; C3-C4-C5-C6 180°	5.9
4	H8-N1-C2-C3 180°; N1-C2-C3-C4 -27°; C3-C4-C5-C6 -179°	6.1
5	H8-N1-C2-C3 -174°; N1-C2-C3-C4 -141°; C3-C4-C5-C6 -39°	10.4